**Electron affinities of radicals (calculated, isolated molecules, 298.15 K, from a machine-learned potential, ±2 kJ/mol)**

| radical | anion | electron affinity (kJ/mol) |
| --- | --- | --- |
| [CH2]C(=O)OC(C)CCCl | [CH2-]C(=O)OC(C)CCCl | 196 |
| [CH2]C(=O)OC(C)CS(C)(=O)=O | [CH2-]C(=O)OC(C)CS(C)(=O)=O | 231 |
| CC(=O)OC(C)[CH]S(C)(=O)=O | CC(=O)OC(C)[CH-]S(C)(=O)=O | 234 |
| [CH2]S(=O)(=O)CC(C)OC(C)=O | [CH2-]S(=O)(=O)CC(C)OC(C)=O | 226 |
| [CH2]C(=O)OC(C)C[SiH3] | [CH2-]C(=O)OC(C)C[SiH3] | 184 |
| [CH2]C(=O)OC(C)Cc1ccco1 | [CH2-]C(=O)OC(C)Cc1ccco1 | 185 |
| [CH2]C(=O)OC(C)Cc1cccs1 | [CH2-]C(=O)OC(C)Cc1cccs1 | 191 |
| [CH2]C(=O)OCC(=O)OC(C)C | [CH2-]C(=O)OCC(=O)OC(C)C | 194 |
| CC(=O)O[CH]C(=O)OC(C)C | CC(=O)O[CH-]C(=O)OC(C)C | 173 |
| [CH2]C(=O)OCC(=O)OC(C)CC1CO1 | [CH2-]C(=O)OCC(=O)OC(C)CC1CO1 | 219 |
| [CH2]C(=O)OCC(=O)OC(C)Cc1ccco1 | [CH2-]C(=O)OCC(=O)OC(C)Cc1ccco1 | 217 |
| CC(=O)O[CH]C(=O)OC(C)Cc1ccco1 | CC(=O)O[CH-]C(=O)OC(C)Cc1ccco1 | 182 |
| [CH2]C(=O)OCC(C)OC(=O)CC(C)(C)C | [CH2-]C(=O)OCC(C)OC(=O)CC(C)(C)C | 198 |
| CC(=O)OCC(C)OC(=O)[CH]C(C)(C)C | CC(=O)OCC(C)OC(=O)[CH-]C(C)(C)C | 179 |
| [CH2]C(=O)OCC(C)OC(=O)CC(F)(F)F | [CH2-]C(=O)OCC(C)OC(=O)CC(F)(F)F | 224 |
| CC(=O)OCC(C)OC(=O)[CH]C(F)(F)F | CC(=O)OCC(C)OC(=O)[CH-]C(F)(F)F | 281 |
| [CH2]C(=O)OCC(C)OC(=O)CS | [CH2-]C(=O)OCC(C)OC(=O)CS | 224 |
| CC(=O)OCC(C)OC(=O)[CH]S | CC(=O)OCC(C)OC(=O)[CH-]S | 191 |
| CC(=O)OCC(C)OC(=O)C[S] | CC(=O)OCC(C)OC(=O)C[S-] | 250 |
| CC(C)CC(C)OC(=O)[CH]Cc1ccccc1 | CC(C)CC(C)OC(=O)[CH-]Cc1ccccc1 | 181 |